Computed reaction energies (gas phase, 298.15 K, ±3 kJ/mol)

reaction,type,reaction enthalpy (kJ/mol),ΔG (kJ/mol)
COC(=O)C1(Cl)CN(SC)CCO1 + Cl (hydrogen chloride) = COC(=O)C1CN(SC)CCO1 + ClCl (chlorine),reverse of the chlorination of a saturated carbon,128.2,124.9
COC(=O)C1CN(SC)CC(Cl)O1 + Cl (hydrogen chloride) = COC(=O)C1CN(SC)CCO1 + ClCl (chlorine),reverse of the chlorination of a saturated carbon,133.3,131.1
COC=O (methyl formate) + CSN1CCOC(C)C1 = COC(=O)C1CN(SC)CCO1 + C (methane),reverse of the exchange of groups with methane,-14.4,-6.1
CO (methanol) + CSN1CCOC(C(=O)O)C1 = COC(=O)C1CN(SC)CCO1 + O (water),reverse of the hydrolysis of the C(=O)-O bond,-13.8,-9.4
O=C(OCCl)C1CN([N+](=O)[O-])CCO1 + Cl (hydrogen chloride) = COC(=O)C1CN([N+](=O)[O-])CCO1 + ClCl (chlorine),reverse of the chlorination of a saturated carbon,113.2,110.7
CO (methanol) + O=C(O)C1CN([N+](=O)[O-])CCO1 = COC(=O)C1CN([N+](=O)[O-])CCO1 + O (water),reverse of the hydrolysis of the C(=O)-O bond,-21.0,-15.4
COC(=O)C1(Cl)CN([N+](=O)[O-])CCO1 + Cl (hydrogen chloride) = COC(=O)C1CN([N+](=O)[O-])CCO1 + ClCl (chlorine),reverse of the chlorination of a saturated carbon,119.5,116.3
CC1CN([N+](=O)[O-])CCO1 + COC=O (methyl formate) = COC(=O)C1CN([N+](=O)[O-])CCO1 + C (methane),reverse of the exchange of groups with methane,-13.0,-3.5
COC(=O)C1CN(c2cccc([N+](=O)[O-])c2)CCO1 + O (water) = COC(=O)C1CN(c2ccccc2)CCO1 + O[N+](=O)[O-] (nitric acid),reverse of the nitration of the aromatic ring with nitric acid,130.1,122.9
CO (methanol) + O=C(O)C1CN(c2ccccc2)CCO1 = COC(=O)C1CN(c2ccccc2)CCO1 + O (water),reverse of the hydrolysis of the C(=O)-O bond,-17.3,-11.1
COC(=O)C1CN(c2ccc(Cl)cc2)CCO1 + Cl (hydrogen chloride) = COC(=O)C1CN(c2ccccc2)CCO1 + ClCl (chlorine),reverse of the chlorination of the aromatic ring,122.0,119.8
CC1CN(c2ccccc2)CCO1 + COC=O (methyl formate) = COC(=O)C1CN(c2ccccc2)CCO1 + C (methane),reverse of the exchange of groups with methane,-19.1,-8.4
CO (methanol) + O=C(O)C1CNCCO1 = COC(=O)C1CNCCO1 + O (water),reverse of the hydrolysis of the C(=O)-O bond,-15.4,-10.5
CC1CNCCO1 + COC=O (methyl formate) = COC(=O)C1CNCCO1 + C (methane),reverse of the exchange of groups with methane,-16.0,-7.8
COC(=O)C1CNCC(Cl)O1 + Cl (hydrogen chloride) = COC(=O)C1CNCCO1 + ClCl (chlorine),reverse of the chlorination of a saturated carbon,140.1,137.6
COC(=O)C1OCCNC1Cl + Cl (hydrogen chloride) = COC(=O)C1CNCCO1 + ClCl (chlorine),reverse of the chlorination of a saturated carbon,143.3,140.0
COC(=O)N1CCOC(N)C1 + Br (hydrogen bromide) = COC(=O)N1CCOC(Br)C1 + N (ammonia),reverse of the exchange of bromine for amino,1.6,0.8
COC(=O)N1CCOC(Br)C1Cl + Cl (hydrogen chloride) = COC(=O)N1CCOC(Br)C1 + ClCl (chlorine),reverse of the chlorination of a saturated carbon,130.0,127.9
COC(=O)N1CC(Br)OCC1Cl + Cl (hydrogen chloride) = COC(=O)N1CCOC(Br)C1 + ClCl (chlorine),reverse of the chlorination of a saturated carbon,129.9,127.7
COC(=O)N1C=COCC1 + Br (hydrogen bromide) = COC(=O)N1CCOC(Br)C1,reverse of the loss of hydrogen bromide,-56.0,-8.0
COC(=O)C1CN(C(=O)OC)CCO1 + O (water) = COC(=O)N1CCOC(C(=O)O)C1 + CO (methanol),reverse of the esterification with methanol,14.3,9.4
CO (methanol) + O=C(O)C1CN(C(=O)O)CCO1 = COC(=O)N1CCOC(C(=O)O)C1 + O (water),reverse of the hydrolysis of the C(=O)-O bond,-18.5,-13.7
COC(=O)N1CCOCC1 + O=C=O (carbon dioxide) = COC(=O)N1CCOC(C(=O)O)C1,reverse of the loss of carbon dioxide,28.4,73.4
CNC(=O)C1CN(C(=O)OC)CCO1 + O (water) = COC(=O)N1CCOC(C(=O)O)C1 + CN (methylamine),reverse of the condensation of the acid with methylamine,44.1,41.9
CC(C)(C)C1CN(C(=O)OCCl)CCO1 + Cl (hydrogen chloride) = COC(=O)N1CCOC(C(C)(C)C)C1 + ClCl (chlorine),reverse of the chlorination of a saturated carbon,121.7,117.9
COC(=O)N1CCOC(C(C)(C)C)C1Cl + Cl (hydrogen chloride) = COC(=O)N1CCOC(C(C)(C)C)C1 + ClCl (chlorine),reverse of the chlorination of a saturated carbon,124.4,119.8
CC (ethane) + COC(=O)N1CCOC(C(C)C)C1 = COC(=O)N1CCOC(C(C)(C)C)C1 + C (methane),reverse of the exchange of groups with methane,-17.9,-11.9
CC(C)(C)C1CN(C(=O)O)CCO1 + CO (methanol) = COC(=O)N1CCOC(C(C)(C)C)C1 + O (water),reverse of the hydrolysis of the C(=O)-O bond,-16.9,-11.9
COC(=O)N1CCOC(C(C)(O)OC)C1 = COC(=O)N1CCOC(C(C)=O)C1 + CO (methanol),reverse of the addition of methanol to the carbonyl group,39.4,-18.7
COC(=O)N1CCOC(C(C)O)C1 = COC(=O)N1CCOC(C(C)=O)C1 + [H][H] (hydrogen),reverse of the hydrogenation of the C=O bond,63.2,22.6
COC(=O)N1CCOC(C(C)(O)C#N)C1 = COC(=O)N1CCOC(C(C)=O)C1 + C#N (hydrogen cyanide),reverse of the addition of hydrogen cyanide to the carbonyl group,50.3,-0.1
CC(=O)C1CN(C(=O)O)CCO1 + CO (methanol) = COC(=O)N1CCOC(C(C)=O)C1 + O (water),reverse of the hydrolysis of the C(=O)-O bond,-17.8,-12.8
COC(=O)N1CC(Cl)OC(C(C)C)C1 + Cl (hydrogen chloride) = COC(=O)N1CCOC(C(C)C)C1 + ClCl (chlorine),reverse of the chlorination of a saturated carbon,138.8,135.3
CCC (propane) + COC(=O)N1CCOC(C)C1 = COC(=O)N1CCOC(C(C)C)C1 + C (methane),reverse of the exchange of groups with methane,-15.4,-7.3
CC (ethane) + CCC1CN(C(=O)OC)CCO1 = COC(=O)N1CCOC(C(C)C)C1 + C (methane),reverse of the exchange of groups with methane,-15.5,-10.9
COC(=O)N1CCOC(C(C)CCl)C1 + Cl (hydrogen chloride) = COC(=O)N1CCOC(C(C)C)C1 + ClCl (chlorine),reverse of the chlorination of a saturated carbon,119.5,117.0
COC(=O)N1CC(Cl)OC(C2CC2)C1 + Cl (hydrogen chloride) = COC(=O)N1CCOC(C2CC2)C1 + ClCl (chlorine),reverse of the chlorination of a saturated carbon,139.8,135.9
COC(=O)N1CCOC(C2CC2Cl)C1 + Cl (hydrogen chloride) = COC(=O)N1CCOC(C2CC2)C1 + ClCl (chlorine),reverse of the chlorination of a saturated carbon,118.1,115.5
CCCC1CN(C(=O)OC)CCO1 = COC(=O)N1CCOC(C2CC2)C1 + [H][H] (hydrogen),reverse of the opening of the three-membered ring with hydrogen,152.3,119.8
COC(=O)N1CCOC(C(C)C)C1 = COC(=O)N1CCOC(C2CC2)C1 + [H][H] (hydrogen),reverse of the opening of the three-membered ring with hydrogen,156.8,122.9
COC(=O)N1CCOC(Cl)(Cc2ccccc2)C1 + Cl (hydrogen chloride) = COC(=O)N1CCOC(Cc2ccccc2)C1 + ClCl (chlorine),reverse of the chlorination of a saturated carbon,142.1,136.9
CO (methanol) + O=C(O)N1CCOC(Cc2ccccc2)C1 = COC(=O)N1CCOC(Cc2ccccc2)C1 + O (water),reverse of the hydrolysis of the C(=O)-O bond,-17.3,-12.0
COC(=O)N1CCOC(C)C1 + Cc1ccccc1 (toluene) = COC(=O)N1CCOC(Cc2ccccc2)C1 + C (methane),reverse of the exchange of groups with methane,-12.4,1.6
COC(=O)N1CC(Cc2ccccc2)OCC1Cl + Cl (hydrogen chloride) = COC(=O)N1CCOC(Cc2ccccc2)C1 + ClCl (chlorine),reverse of the chlorination of a saturated carbon,133.0,129.4
COC(=O)N1CC(N(C)C)OCC1Cl + Cl (hydrogen chloride) = COC(=O)N1CCOC(N(C)C)C1 + ClCl (chlorine),reverse of the chlorination of a saturated carbon,133.8,130.9
CN(C)C1CN(C(=O)O)CCO1 + CO (methanol) = COC(=O)N1CCOC(N(C)C)C1 + O (water),reverse of the hydrolysis of the C(=O)-O bond,-17.2,-12.2
COC(=O)N1CCOC(N(C)CCl)C1 + Cl (hydrogen chloride) = COC(=O)N1CCOC(N(C)C)C1 + ClCl (chlorine),reverse of the chlorination of a saturated carbon,135.7,132.2